Calculated conformers of C=CO[C@@H](/C=C/OC(F)(F)F)C1CC1 (gas phase, atoms numbered as in the SMILES, hydrogens last, machine-learned potential, ±0.4 kJ/mol)

conformer	shape	relative energy (kJ/mol)
1	C1-C2-O3-C4 -7°; C2-O3-C4-C5 82°; O3-C4-C5-C6 6°; C5-C6-O7-C8 178°; C6-O7-C8-F9 -179°	0.00
2	C1-C2-O3-C4 -8°; C2-O3-C4-C5 83°; O3-C4-C5-C6 7°; C5-C6-O7-C8 -179°; C6-O7-C8-F9 -60°	2.68
3	C1-C2-O3-C4 -8°; C2-O3-C4-C5 81°; O3-C4-C5-C6 15°; C5-C6-O7-C8 -172°; C6-O7-C8-F9 -180°	2.87
4	C1-C2-O3-C4 -7°; C2-O3-C4-C5 81°; O3-C4-C5-C6 8°; C5-C6-O7-C8 2°; C6-O7-C8-F9 60°	4.56
5	C1-C2-O3-C4 0°; C2-O3-C4-C5 157°; O3-C4-C5-C6 6°; C5-C6-O7-C8 -164°; C6-O7-C8-F9 -60°	5.27